# Reaction thermochemistry (calculated, isolated molecules, 298.15 K, ±0.02 to 0.05 eV)

| reaction | type | heat of reaction (eV) |
| --- | --- | --- |
| C=CC(NC(C)=O)OC=CC(F)(F)F + O = CC(=O)NC(OC=CC(F)(F)F)C(C)O | addition of water to the C=C bond | -0.559 |
| C=CC(NC(C)=O)OC=CC(F)(F)F + [H][H] = C=CC(NC(C)=O)OCCC(F)(F)F | hydrogenation of the C=C bond | -1.220 |
| C=CC(NC(C)=O)OC=CC(F)(F)F + Br = CC(=O)NC(CCBr)OC=CC(F)(F)F | addition of hydrogen bromide to the C=C bond | -0.801 |
| C=CC(NC(C)=O)OC=CC(F)(F)F + Cl = CC(=O)NC(OC=CC(F)(F)F)C(C)Cl | addition of hydrogen chloride to the C=C bond | -0.825 |
| C#Cc1ncc(C(=O)OC)cn1 + ClCl = C#Cc1ncc(C(=O)OCCl)cn1 + Cl | chlorination of a saturated carbon | -1.129 |
| C#Cc1ncc(C(=O)OC)cn1 + C = C#C + COC(=O)c1cnc(C)nc1 | exchange of groups with methane | 0.057 |
| C#Cc1ncc(C(=O)OC)cn1 + C = C#Cc1ncc(C)cn1 + COC=O | exchange of groups with methane | 0.336 |
| C#Cc1ncc(C(=O)OC)cn1 + O[N+](=O)[O-] = C#Cc1ncc(C(=O)OC)c([N+](=O)[O-])n1 + O | nitration of the aromatic ring with nitric acid | -0.935 |
| CC(C)C1CCCC(N)N1 + ClCl = CC(C)C1CCCC(N)(Cl)N1 + Cl | chlorination of a saturated carbon | -1.651 |
| CC(C)C1CCCC(N)N1 + C = CC1CCCC(N)N1 + CCC | exchange of groups with methane | 0.124 |
| CC(C)C1CCCC(N)N1 + ClCl = CC(C)C1NC(N)CCC1Cl + Cl | chlorination of a saturated carbon | -1.384 |
| COCC=C(C)c1ccc(N)cc1 + ClCl = COCC=C(C)c1ccc(N)cc1Cl + Cl | chlorination of the aromatic ring | -1.276 |
| COCC=C(C)c1ccc(N)cc1 + Cl = COCCC(C)(Cl)c1ccc(N)cc1 | addition of hydrogen chloride to the C=C bond | -0.597 |
| COCC=C(C)c1ccc(N)cc1 + Cl = COCC(Cl)C(C)c1ccc(N)cc1 | addition of hydrogen chloride to the C=C bond | -0.585 |
| COCC=C(C)c1ccc(N)cc1 + C = CC=C(C)c1ccc(N)cc1 + COC | exchange of groups with methane | 0.225 |
| O=NOCC(O)CCO = O=NOC=CCCO + O | loss of water | 0.479 |
| O=NOCC(O)CCO + O = OCCC(O)CO + O=NO | hydrolysis of the nitrite | 0.183 |
| O=NOCC(O)CCO + ClCl = O=NOCC(O)CC(O)Cl + Cl | chlorination of a saturated carbon | -1.455 |
| O=NOCC(O)CCO = C=CC(O)CON=O + O | loss of water | 0.486 |
| NCc1c[nH]cn1 + O[N+](=O)[O-] = NCc1c[nH]c([N+](=O)[O-])n1 + O | nitration of the aromatic ring with nitric acid | -1.169 |
| NCc1c[nH]cn1 + C = CN + Cc1c[nH]cn1 | exchange of groups with methane | 0.193 |
| NCc1c[nH]cn1 + ClCl = NC(Cl)c1c[nH]cn1 + Cl | chlorination of a saturated carbon | -1.498 |
| NCc1c[nH]cn1 + ClCl = NCc1nc[nH]c1Cl + Cl | chlorination of the aromatic ring | -1.139 |
| C=CC(OC(C)=N)c1ccccc1 + Br = CC(=N)OC(CCBr)c1ccccc1 | addition of hydrogen bromide to the C=C bond | -0.785 |
| C=CC(OC(C)=N)c1ccccc1 + C=CC=C = CC(=N)OC(c1ccccc1)C1CC=CCC1 | Diels-Alder reaction with 1,3-butadiene | -1.807 |
| C=CC(OC(C)=N)c1ccccc1 + ClCl = C=CC(OC(C)=N)c1cccc(Cl)c1 + Cl | chlorination of the aromatic ring | -1.285 |
| C=CC(OC(C)=N)c1ccccc1 + Cl = CC(=N)OC(c1ccccc1)C(C)Cl | addition of hydrogen chloride to the C=C bond | -0.762 |
| CC(C)c1ccc(C(C)(C)C)[nH]1 + ClCl = CC(C)c1[nH]c(C(C)(C)C)cc1Cl + Cl | chlorination of the aromatic ring | -1.247 |
| CC(C)c1ccc(C(C)(C)C)[nH]1 + ClCl = CC(C)c1cc(Cl)c(C(C)(C)C)[nH]1 + Cl | chlorination of the aromatic ring | -1.195 |
| CC(C)c1ccc(C(C)(C)C)[nH]1 + O[N+](=O)[O-] = CC(C)c1cc([N+](=O)[O-])c(C(C)(C)C)[nH]1 + O | nitration of the aromatic ring with nitric acid | -1.329 |
| CC(C)c1ccc(C(C)(C)C)[nH]1 + C = CCC + Cc1ccc(C(C)(C)C)[nH]1 | exchange of groups with methane | 0.164 |
| CSc1cc(C(C)=O)on1 + C = CC=O + CSc1cc(C)on1 | exchange of groups with methane | 0.258 |
| CSc1cc(C(C)=O)on1 + [H][H] = CSc1cc(C(C)O)on1 | hydrogenation of the C=O bond | -0.607 |
| CSc1cc(C(C)=O)on1 + C = CC + CSc1cc(C=O)on1 | exchange of groups with methane | 0.479 |
| CSc1cc(C(C)=O)on1 + CN = CN=C(C)c1cc(SC)no1 + O | imine formation with methylamine | -0.095 |
| CSc1nccc([Si](C)(C)C)n1 + ClCl = C[Si](C)(C)c1ccnc(SCCl)n1 + Cl | chlorination of a saturated carbon | -1.119 |
| CSc1nccc([Si](C)(C)C)n1 + ClCl = CSc1nc(Cl)cc([Si](C)(C)C)n1 + Cl | chlorination of the aromatic ring | -1.368 |
| CSc1nccc([Si](C)(C)C)n1 + O[N+](=O)[O-] = CSc1nc([N+](=O)[O-])cc([Si](C)(C)C)n1 + O | nitration of the aromatic ring with nitric acid | -1.221 |
| CSc1nccc([Si](C)(C)C)n1 + O[N+](=O)[O-] = CSc1ncc([N+](=O)[O-])c([Si](C)(C)C)n1 + O | nitration of the aromatic ring with nitric acid | -1.184 |
| CC(=O)OCC(=O)OC(C)Cc1ccccc1 + C = CC + CC(Cc1ccccc1)OC(=O)COC=O | exchange of groups with methane | 0.476 |
| CC(=O)OCC(=O)OC(C)Cc1ccccc1 + O = CC(=O)O + CC(Cc1ccccc1)OC(=O)CO | hydrolysis of the C(=O)-O bond | 0.063 |
| CC(=O)OCC(=O)OC(C)Cc1ccccc1 + ClCl = CC(=O)OCC(=O)OC(C)Cc1ccccc1Cl + Cl | chlorination of the aromatic ring | -1.278 |
| CC(=O)OCC(=O)OC(C)Cc1ccccc1 + O[N+](=O)[O-] = CC(=O)OCC(=O)OC(C)Cc1ccccc1[N+](=O)[O-] + O | nitration of the aromatic ring with nitric acid | -1.212 |